# Calculated conformers (gas phase, atoms numbered as in the SMILES, hydrogens last, ±0.1 kcal/mol)

## O=C(O)C[C@@H]1CC[C@H](Br)C1

| conformer | shape | ΔE (kcal/mol) |
| --- | --- | --- |
| 1 | O1-C2-O3-H11 0°; O1-C2-C4-C5 1°; C2-C4-C5-C6 -174° | 0.00 |
| 2 | O1-C2-O3-H11 -1°; O1-C2-C4-C5 -8°; C2-C4-C5-C6 -65° | 0.24 |
| 3 | O1-C2-O3-H11 0°; O1-C2-C4-C5 113°; C2-C4-C5-C6 -60° | 1.27 |
| 4 | O1-C2-O3-H11 -1°; O1-C2-C4-C5 -6°; C2-C4-C5-C6 -71° | 1.84 |
| 5 | O1-C2-O3-H11 4°; O1-C2-C4-C5 -89°; C2-C4-C5-C6 59° | 2.06 |

## CC(C)(C)c1cc2ccc(C(F)(F)F)cc2o1

| conformer | shape | ΔE (kcal/mol) |
| --- | --- | --- |
| 1 | C1-C2-C5-C6 -121°; C9-C10-C11-F12 -63° | 0.00 |
| 2 | C1-C2-C5-C6 120°; C9-C10-C11-F12 -32° | 0.07 |

## CCc1nc(C#N)ccc1S(=O)(=O)C1CCCC1

| conformer | shape | ΔE (kcal/mol) |
| --- | --- | --- |
| 1 | C1-C2-C3-N4 68°; C9-C10-S11-O12 1°; C10-S11-C14-C15 -179° | 0.00 |
| 2 | C1-C2-C3-N4 80°; C9-C10-S11-O12 -8°; C10-S11-C14-C15 175° | 0.77 |
| 3 | C1-C2-C3-N4 84°; C9-C10-S11-O12 -159°; C10-S11-C14-C15 -177° | 1.02 |
| 4 | C1-C2-C3-N4 67°; C9-C10-S11-O12 132°; C10-S11-C14-C15 179° | 1.18 |
| 5 | C1-C2-C3-N4 84°; C9-C10-S11-O12 -154°; C10-S11-C14-C15 -175° | 1.37 |

## C=C(C)c1cc(OC)no1

| conformer | shape | ΔE (kcal/mol) |
| --- | --- | --- |
| 1 | C1-C2-C4-C5 -180°; C5-C6-O7-C8 180° | 0.00 |
| 2 | C1-C2-C4-C5 0°; C5-C6-O7-C8 180° | 1.00 |
| 3 | C1-C2-C4-C5 180°; C5-C6-O7-C8 0° | 3.94 |
| 4 | C1-C2-C4-C5 0°; C5-C6-O7-C8 0° | 4.74 |

## O=C(/C=C/c1ccc(Cl)cc1)CBr

| conformer | shape | ΔE (kcal/mol) |
| --- | --- | --- |
| 1 | O1-C2-C3-C4 0°; C3-C4-C5-C6 176°; O1-C2-C12-Br13 -121° | 0.00 |
| 2 | O1-C2-C3-C4 179°; C3-C4-C5-C6 6°; O1-C2-C12-Br13 108° | 0.46 |
| 3 | O1-C2-C3-C4 -179°; C3-C4-C5-C6 175°; O1-C2-C12-Br13 -1° | 2.15 |

## O=C(/C=C\c1ccc(Cl)cc1)CBr

| conformer | shape | ΔE (kcal/mol) |
| --- | --- | --- |
| 1 | O1-C2-C3-C4 0°; C3-C4-C5-C6 177°; O1-C2-C12-Br13 116° | 0.00 |
| 2 | O1-C2-C3-C4 -129°; C3-C4-C5-C6 -142°; O1-C2-C12-Br13 -108° | 0.33 |
| 3 | O1-C2-C3-C4 147°; C3-C4-C5-C6 128°; O1-C2-C12-Br13 120° | 0.50 |
| 4 | O1-C2-C3-C4 -132°; C3-C4-C5-C6 33°; O1-C2-C12-Br13 33° | 0.68 |